## Isomers, computed (isolated molecules, 298.15 K)

### C10H13NO (±0.9 kJ/mol)

| isomer | relative enthalpy (kJ/mol) |
| --- | --- |
| C=CCN(C)/C=C\c1ccco1 | 18 |
| C=CCN(C)/C=C/c1ccco1 | 0 |

### C14H11N3S (±3 kJ/mol)

| isomer | relative enthalpy (kJ/mol) |
| --- | --- |
| c1cncc(CSc2cnnc3ccccc23)c1 | 136 |
| c1ccc(CSc2nccc3ccnnc23)cc1 | 133 |
| c1cncc(CSc2cc3ccccc3nn2)c1 | 131 |
| N#Cc1ccc(C[C@@](N)(C#N)c2cccs2)cc1 | 84 |
| C(=N\c1snc2ccccc12)/Nc1ccccc1 | 65 |
| Nc1ccc(-c2nccc(-c3cccs3)n2)cc1 | 0 |

### C6H9NOSi (±0.8 kJ/mol)

| isomer | relative enthalpy (kJ/mol) |
| --- | --- |
| CC#C[C@@H]1NC(=O)[C@H]1[SiH3] | 2 |
| CC#C[C@@H]1NC(=O)[C@@H]1[SiH3] | 0 |

### C12H15Br (±1 kJ/mol)

| isomer | relative enthalpy (kJ/mol) |
| --- | --- |
| Br[C@@H]1CCC[C@@H](c2ccccc2)C1 | 1 |
| Br[C@@H]1CCC[C@H](c2ccccc2)C1 | 0 |

### C3H2N4 (±1.4 kJ/mol)

| isomer | relative enthalpy (kJ/mol) |
| --- | --- |
| C#Cn1ncnn1 | 287 |
| N#Cn1ccnn1 | 131 |
| N#Cn1nccn1 | 121 |
| N#Cc1cnn[nH]1 | 64 |
| N#Cc1c[nH]nn1 | 58 |
| N#Cc1cn[nH]n1 | 45 |
| N#Cc1nnc[nH]1 | 22 |
| N#Cc1ncn[nH]1 | 0 |

### C6H13NO4S2 (±1 kJ/mol)

| isomer | relative enthalpy (kJ/mol) |
| --- | --- |
| CN(/C=C\S(C)(=O)=O)CS(C)(=O)=O | 25 |
| CN(/C=C/S(C)(=O)=O)CS(C)(=O)=O | 0 |

### C9H14O2 (±0.9 kJ/mol)

| isomer | relative enthalpy (kJ/mol) |
| --- | --- |
| O=C(O)C[C@@H]1CC[C@@H]1C1CC1 | 5 |
| O=C(O)C[C@@H]1CC[C@H]1C1CC1 | 0 |

### C11H15NO2 (±3 kJ/mol)

| isomer | relative enthalpy (kJ/mol) |
| --- | --- |
| C=C[C@@H](C#CC)OC/C=C\NC(C)=O | 338 |
| CCCOC(=O)NCc1ccccc1 | 14 |
| N[C@@H](CCc1ccccc1)CC(=O)O | 1 |
| CC(=O)Nc1cc(O)cc(C(C)C)c1 | 0 |